Electron affinities of radicals, computed (isolated molecules, 298.15 K, ±0.5 kcal/mol)

| radical | anion | electron affinity (kcal/mol) |
| --- | --- | --- |
| C1CC2CCOCC2[N]1 | C1CC2CCOCC2[N-]1 | 19.4 |